Computed conformers (isolated molecules, atoms numbered as in the SMILES, hydrogens last, from a machine-learned potential, ±0.4 kJ/mol)

CC(=O)ON1C=CCC1:

conformer,shape,relative energy (kJ/mol)
1,C1-C2-O4-N5 -176°; C2-O4-N5-C6 163°,0.00
2,C1-C2-O4-N5 3°; C2-O4-N5-C6 -125°,7.84
3,C1-C2-O4-N5 -180°; C2-O4-N5-C6 54°,13.82

O=CCOC(=O)/C=C\c1ccc([N+](=O)[O-])cc1:

conformer,shape,relative energy (kJ/mol)
1,O1-C2-C3-O4 -1°; C2-C3-O4-C5 71°; C3-O4-C5-O6 9°; O4-C5-C7-C8 150°; C7-C8-C9-C10 143°,0.00
2,O1-C2-C3-O4 3°; C2-C3-O4-C5 74°; C3-O4-C5-O6 5°; O4-C5-C7-C8 25°; C7-C8-C9-C10 43°,0.80
3,O1-C2-C3-O4 -1°; C2-C3-O4-C5 -76°; C3-O4-C5-O6 -3°; O4-C5-C7-C8 39°; C7-C8-C9-C10 42°,8.52

COc1ccc([C@@H]2CC[C@@H]([S@@](C)=O)C2)cc1:

conformer,shape,relative energy (kJ/mol)
1,C1-O2-C3-C4 -1°; C5-C6-C7-C8 -126°; C9-C10-S11-C12 -65°,0.00
2,C1-O2-C3-C4 -180°; C5-C6-C7-C8 -121°; C9-C10-S11-C12 -63°,0.95
3,C1-O2-C3-C4 179°; C5-C6-C7-C8 6°; C9-C10-S11-C12 -64°,4.72
4,C1-O2-C3-C4 -180°; C5-C6-C7-C8 64°; C9-C10-S11-C12 -172°,4.92
5,C1-O2-C3-C4 1°; C5-C6-C7-C8 108°; C9-C10-S11-C12 -69°,5.23

COc1ccc([C@@H]2CC[C@H]([S@](C)=O)C2)cc1:

conformer,shape,relative energy (kJ/mol)
1,C1-O2-C3-C4 -178°; C5-C6-C7-C8 61°; C9-C10-S11-C12 172°,0.00
2,C1-O2-C3-C4 -179°; C5-C6-C7-C8 59°; C9-C10-S11-C12 70°,0.05
3,C1-O2-C3-C4 -1°; C5-C6-C7-C8 58°; C9-C10-S11-C12 69°,0.10
4,C1-O2-C3-C4 -1°; C5-C6-C7-C8 -5°; C9-C10-S11-C12 174°,3.49